Conformers, calculated (isolated molecules, atoms numbered as in the SMILES, hydrogens last, machine-learned potential, ±0.4 kJ/mol):

**N#CCCSSCCN**

conformer: shape | ΔE (kJ/mol)
1: C2-C3-C4-S5 -59°; C3-C4-S5-S6 -58°; C4-S5-S6-C7 96°; S5-S6-C7-C8 64°; S6-C7-C8-N9 62° | 0.0
2: C2-C3-C4-S5 -58°; C3-C4-S5-S6 -52°; C4-S5-S6-C7 101°; S5-S6-C7-C8 -140°; S6-C7-C8-N9 74° | 2.2
3: C2-C3-C4-S5 -66°; C3-C4-S5-S6 -68°; C4-S5-S6-C7 -86°; S5-S6-C7-C8 -68°; S6-C7-C8-N9 -64° | 2.4
4: C2-C3-C4-S5 180°; C3-C4-S5-S6 -66°; C4-S5-S6-C7 -86°; S5-S6-C7-C8 -68°; S6-C7-C8-N9 179° | 3.5
5: C2-C3-C4-S5 180°; C3-C4-S5-S6 66°; C4-S5-S6-C7 95°; S5-S6-C7-C8 -66°; S6-C7-C8-N9 -178° | 4.3

**N#CCCSSCCc1ccccc1**

1: C2-C3-C4-S5 59°; C3-C4-S5-S6 57°; C4-S5-S6-C7 -99°; S5-S6-C7-C8 148°; S6-C7-C8-C9 -72° | 0.0
2: C2-C3-C4-S5 -58°; C3-C4-S5-S6 -59°; C4-S5-S6-C7 95°; S5-S6-C7-C8 62°; S6-C7-C8-C9 179° | 0.9
3: C2-C3-C4-S5 179°; C3-C4-S5-S6 50°; C4-S5-S6-C7 89°; S5-S6-C7-C8 -66°; S6-C7-C8-C9 -53° | 1.6
4: C2-C3-C4-S5 -66°; C3-C4-S5-S6 -63°; C4-S5-S6-C7 -89°; S5-S6-C7-C8 117°; S6-C7-C8-C9 -68° | 1.7
5: C2-C3-C4-S5 179°; C3-C4-S5-S6 -67°; C4-S5-S6-C7 -85°; S5-S6-C7-C8 -68°; S6-C7-C8-C9 179° | 5.1

**N#CCCSSCc1ccc(F)cc1**

1: C2-C3-C4-S5 -67°; C3-C4-S5-S6 173°; C4-S5-S6-C7 -91°; S5-S6-C7-C8 63°; S6-C7-C8-C9 78° | 0.0
2: C2-C3-C4-S5 64°; C3-C4-S5-S6 60°; C4-S5-S6-C7 89°; S5-S6-C7-C8 -60°; S6-C7-C8-C9 102° | 0.0
3: C2-C3-C4-S5 -59°; C3-C4-S5-S6 -58°; C4-S5-S6-C7 99°; S5-S6-C7-C8 62°; S6-C7-C8-C9 75° | 1.8
4: C2-C3-C4-S5 -88°; C3-C4-S5-S6 61°; C4-S5-S6-C7 88°; S5-S6-C7-C8 -58°; S6-C7-C8-C9 -71° | 3.3
5: C2-C3-C4-S5 178°; C3-C4-S5-S6 -66°; C4-S5-S6-C7 -87°; S5-S6-C7-C8 -65°; S6-C7-C8-C9 103° | 5.9

**N#CCSSCBr**

1: C2-C3-S4-S5 63°; C3-S4-S5-C6 -92°; S4-S5-C6-Br7 -71° | 0.0
2: C2-C3-S4-S5 62°; C3-S4-S5-C6 92°; S4-S5-C6-Br7 -74° | 0.6
3: C2-C3-S4-S5 -64°; C3-S4-S5-C6 91°; S4-S5-C6-Br7 175° | 1.6
4: C2-C3-S4-S5 -172°; C3-S4-S5-C6 -92°; S4-S5-C6-Br7 75° | 2.9
5: C2-C3-S4-S5 -62°; C3-S4-S5-C6 -87°; S4-S5-C6-Br7 -67° | 7.5

**N#CCSSCC(=O)O**

1: C2-C3-S4-S5 64°; C3-S4-S5-C6 96°; S4-S5-C6-C7 -76°; S5-C6-C7-O8 15°; C6-C7-O9-H14 -178° | 0.0
2: C2-C3-S4-S5 180°; C3-S4-S5-C6 96°; S4-S5-C6-C7 -77°; S5-C6-C7-O8 13°; C6-C7-O9-H14 -178° | 1.8
3: C2-C3-S4-S5 62°; C3-S4-S5-C6 -92°; S4-S5-C6-C7 -70°; S5-C6-C7-O8 100°; C6-C7-O9-H14 177° | 2.8
4: C2-C3-S4-S5 -64°; C3-S4-S5-C6 91°; S4-S5-C6-C7 175°; S5-C6-C7-O8 5°; C6-C7-O9-H14 -179° | 2.9
5: C2-C3-S4-S5 -70°; C3-S4-S5-C6 106°; S4-S5-C6-C7 -61°; S5-C6-C7-O8 106°; C6-C7-O9-H14 168° | 3.1

**N#CCSSCC1CCC1**

1: C2-C3-S4-S5 -67°; C3-S4-S5-C6 92°; S4-S5-C6-C7 66°; S5-C6-C7-C8 66° | 0.0
2: C2-C3-S4-S5 -88°; C3-S4-S5-C6 101°; S4-S5-C6-C7 -68°; S5-C6-C7-C8 -64° | 1.9
3: C2-C3-S4-S5 68°; C3-S4-S5-C6 -91°; S4-S5-C6-C7 -74°; S5-C6-C7-C8 -179° | 2.0
4: C2-C3-S4-S5 64°; C3-S4-S5-C6 -91°; S4-S5-C6-C7 -174°; S5-C6-C7-C8 69° | 2.9
5: C2-C3-S4-S5 -61°; C3-S4-S5-C6 93°; S4-S5-C6-C7 -166°; S5-C6-C7-C8 173° | 2.9